Conformers (computed, gas phase, atoms numbered as in the SMILES, hydrogens last, ±0.004 eV):

N#CN1CO[C@H](OC[C@H](/C=N/O)S(N)(=O)=O)C1:

| conformer | shape | relative energy (eV) |
| --- | --- | --- |
| 1 | O5-C6-O7-C8 173°; C6-O7-C8-C9 166°; O7-C8-C9-C10 -67°; C8-C9-C10-N11 -5°; C10-N11-O12-H25 -166°; hydrogen bond O12-H···N1 1.96 Å | 0.000 |
| 2 | O5-C6-O7-C8 174°; C6-O7-C8-C9 166°; O7-C8-C9-C10 -67°; C8-C9-C10-N11 -4°; C10-N11-O12-H25 -167°; hydrogen bond O12-H···N1 1.96 Å | 0.023 |
| 3 | O5-C6-O7-C8 65°; C6-O7-C8-C9 -174°; O7-C8-C9-C10 70°; C8-C9-C10-N11 -1°; C10-N11-O12-H25 -178°; hydrogen bond N14-H···O7 2.18 Å | 0.071 |
| 4 | O5-C6-O7-C8 65°; C6-O7-C8-C9 160°; O7-C8-C9-C10 -72°; C8-C9-C10-N11 -14°; C10-N11-O12-H25 -179° | 0.146 |
| 5 | O5-C6-O7-C8 66°; C6-O7-C8-C9 155°; O7-C8-C9-C10 -73°; C8-C9-C10-N11 -9°; C10-N11-O12-H25 179° | 0.169 |

N#CN1CO[C@H](OC[C@@H](/C=N/O)S(N)(=O)=O)C1:

| conformer | shape | relative energy (eV) |
| --- | --- | --- |
| 1 | O5-C6-O7-C8 63°; C6-O7-C8-C9 -173°; O7-C8-C9-C10 -71°; C8-C9-C10-N11 -13°; C10-N11-O12-H25 -180° | 0.000 |
| 2 | O5-C6-O7-C8 66°; C6-O7-C8-C9 -161°; O7-C8-C9-C10 -51°; C8-C9-C10-N11 -121°; C10-N11-O12-H25 -180° | 0.041 |
| 3 | O5-C6-O7-C8 70°; C6-O7-C8-C9 -120°; O7-C8-C9-C10 70°; C8-C9-C10-N11 -125°; C10-N11-O12-H25 179° | 0.047 |
| 4 | O5-C6-O7-C8 64°; C6-O7-C8-C9 69°; O7-C8-C9-C10 50°; C8-C9-C10-N11 -117°; C10-N11-O12-H25 178° | 0.075 |
| 5 | O5-C6-O7-C8 70°; C6-O7-C8-C9 122°; O7-C8-C9-C10 162°; C8-C9-C10-N11 -121°; C10-N11-O12-H25 -179° | 0.077 |

N#CNC(=O)[C@H]1CC[C@H](F)[C@@H](S)[C@H]1OC(F)(F)F:

| conformer | shape | relative energy (eV) |
| --- | --- | --- |
| 1 | C2-N3-C4-O5 -9°; N3-C4-C6-C7 179°; C9-C11-S12-H27 -164°; C11-C13-O14-C15 -106°; C13-O14-C15-F16 -62°; C4 on C6 axial; F10 on C9 axial; S12 on C11 axial; O14 on C13 equatorial; hydrogen bond N3-H···O14 2.02 Å | 0.000 |
| 2 | C2-N3-C4-O5 -179°; N3-C4-C6-C7 160°; C9-C11-S12-H27 67°; C11-C13-O14-C15 -130°; C13-O14-C15-F16 -174°; C4 on C6 equatorial; F10 on C9 equatorial; S12 on C11 equatorial; O14 on C13 axial | 0.027 |
| 3 | C2-N3-C4-O5 -5°; N3-C4-C6-C7 -174°; C9-C11-S12-H27 -60°; C11-C13-O14-C15 -101°; C13-O14-C15-F16 -63°; C4 on C6 axial; F10 on C9 axial; S12 on C11 axial; O14 on C13 equatorial; hydrogen bond N3-H···O14 1.98 Å | 0.059 |
| 4 | C2-N3-C4-O5 4°; N3-C4-C6-C7 -28°; C9-C11-S12-H27 -60°; C11-C13-O14-C15 -123°; C13-O14-C15-F16 -58°; C4 on C6 equatorial; F10 on C9 equatorial; S12 on C11 equatorial; O14 on C13 axial | 0.146 |